**Bond dissociation enthalpies (calculated, gas phase, 298.15 K, ±2 kJ/mol)**

CC(=O)NCCCCN:

bond: radicals formed | bond dissociation enthalpy (kJ/mol)
C-C: methyl radical, [CH3] + NCCCCN[C]=O | 365.2
C-N: acetyl radical, C[C]=O + [NH]CCCCN | 407.3
C-N: CC([NH])=O + [CH2]CCCN | 406.1
C-C: [CH2]NC(C)=O + [CH2]CCN | 352.5
C-C: [CH2]CNC(C)=O + [CH2]CN | 381.1
C-C: [CH2]CCNC(C)=O + [CH2]N | 347.1
C-N: [CH2]CCCNC(C)=O + amino radical, [NH2] | 361.8
C-H: [CH2]C(=O)NCCCCN + hydrogen atom, [H] | 411.9
N-H: CC(=O)[N]CCCCN + hydrogen atom, [H] | 450.0
C-H: CC(=O)N[CH]CCCN + hydrogen atom, [H] | 379.3
C-H: CC(=O)NC[CH]CCN + hydrogen atom, [H] | 410.7
C-H: CC(=O)NCC[CH]CN + hydrogen atom, [H] | 410.6
C-H: CC(=O)NCCC[CH]N + hydrogen atom, [H] | 377.0
N-H: CC(=O)NCCCC[NH] + hydrogen atom, [H] | 412.3

CC(=O)NCCCCc1ccccc1:

C-C: methyl radical, [CH3] + O=[C]NCCCCc1ccccc1 | 369.5
C-N: acetyl radical, C[C]=O + [NH]CCCCc1ccccc1 | 404.9
C-N: CC([NH])=O + [CH2]CCCc1ccccc1 | 403.2
C-C: [CH2]NC(C)=O + [CH2]CCc1ccccc1 | 351.7
C-C: [CH2]CNC(C)=O + [CH2]Cc1ccccc1 | 381.4
C-C: [CH2]CCNC(C)=O + benzyl radical, [CH2]c1ccccc1 | 326.4
C-C: [CH2]CCCNC(C)=O + phenyl radical, [c]1ccccc1 | 432.9
C-H: [CH2]C(=O)NCCCCc1ccccc1 + hydrogen atom, [H] | 415.0
N-H: CC(=O)[N]CCCCc1ccccc1 + hydrogen atom, [H] | 448.0
C-H: CC(=O)N[CH]CCCc1ccccc1 + hydrogen atom, [H] | 392.0
C-H: CC(=O)NC[CH]CCc1ccccc1 + hydrogen atom, [H] | 406.5
C-H: CC(=O)NCC[CH]Cc1ccccc1 + hydrogen atom, [H] | 409.8
C-H: CC(=O)NCCC[CH]c1ccccc1 + hydrogen atom, [H] | 365.6
C-H: CC(=O)NCCCCc1[c]cccc1 + hydrogen atom, [H] | 469.9
C-H: CC(=O)NCCCCc1c[c]ccc1 + hydrogen atom, [H] | 471.5
C-H: CC(=O)NCCCCc1cc[c]cc1 + hydrogen atom, [H] | 473.4

CC(=O)NCCCF:

C-C: methyl radical, [CH3] + O=[C]NCCCF | 370.1
C-N: acetyl radical, C[C]=O + [NH]CCCF | 402.8
C-N: CC([NH])=O + [CH2]CCF | 404.2
C-C: [CH2]NC(C)=O + [CH2]CF | 355.6
C-C: [CH2]CNC(C)=O + [CH2]F | 390.8
C-F: [CH2]CCNC(C)=O + fluorine atom, [F] | 476.2
C-H: [CH2]C(=O)NCCCF + hydrogen atom, [H] | 413.8
N-H: CC(=O)[N]CCCF + hydrogen atom, [H] | 449.0
C-H: CC(=O)N[CH]CCF + hydrogen atom, [H] | 387.2
C-H: CC(=O)NC[CH]CF + hydrogen atom, [H] | 423.6
C-H: CC(=O)NCC[CH]F + hydrogen atom, [H] | 417.0